Conformers (computed, isolated molecules, atoms numbered as in the SMILES, hydrogens last, ±0.1 kcal/mol)

**CC(=O)C(=O)/C=C\[C@H](O)[S@@](C)=O**

conformer	shape	ΔE (kcal/mol)
1	C1-C2-C4-O5 7°; C2-C4-C6-C7 169°; C6-C7-C8-O9 -160°; C7-C8-O9-H19 -159°; C7-C8-S10-C11 50°; hydrogen bond O9-H···O12 2.00 Å	0.00
2	C1-C2-C4-O5 26°; C2-C4-C6-C7 139°; C6-C7-C8-O9 57°; C7-C8-O9-H19 -40°; C7-C8-S10-C11 -62°; hydrogen bond O9-H···O5 1.79 Å	0.89
3	C1-C2-C4-O5 8°; C2-C4-C6-C7 164°; C6-C7-C8-O9 -141°; C7-C8-O9-H19 -78°; C7-C8-S10-C11 -42°; hydrogen bond O9-H···O12 2.14 Å	2.59
4	C1-C2-C4-O5 -19°; C2-C4-C6-C7 -46°; C6-C7-C8-O9 72°; C7-C8-O9-H19 -42°; C7-C8-S10-C11 -58°; hydrogen bond O9-H···O3 1.76 Å	2.83

**C=C/C=C(/C(=C)C)C(=O)c1ccccc1**

conformer	shape	ΔE (kcal/mol)
1	C1-C2-C3-C4 -179°; C3-C4-C5-C6 179°; C3-C4-C8-O9 -87°; C4-C8-C10-C11 178°	0.00
2	C1-C2-C3-C4 179°; C3-C4-C5-C6 179°; C3-C4-C8-O9 94°; C4-C8-C10-C11 -2°	0.02
3	C1-C2-C3-C4 -179°; C3-C4-C5-C6 -38°; C3-C4-C8-O9 -57°; C4-C8-C10-C11 -15°	1.93
4	C1-C2-C3-C4 -180°; C3-C4-C5-C6 -42°; C3-C4-C8-O9 -105°; C4-C8-C10-C11 -176°	2.25

**COC(=O)/C=C/C(=O)CCc1ccccc1**

conformer	shape	ΔE (kcal/mol)
1	C1-O2-C3-O4 0°; O2-C3-C5-C6 179°; C5-C6-C7-O8 -1°; C6-C7-C9-C10 -179°; C7-C9-C10-C11 179°	0.00
2	C1-O2-C3-O4 0°; O2-C3-C5-C6 -179°; C5-C6-C7-O8 -179°; C6-C7-C9-C10 178°; C7-C9-C10-C11 -180°	0.08
3	C1-O2-C3-O4 0°; O2-C3-C5-C6 -180°; C5-C6-C7-O8 180°; C6-C7-C9-C10 -165°; C7-C9-C10-C11 74°	0.13
4	C1-O2-C3-O4 0°; O2-C3-C5-C6 178°; C5-C6-C7-O8 178°; C6-C7-C9-C10 164°; C7-C9-C10-C11 -74°	0.16
5	C1-O2-C3-O4 0°; O2-C3-C5-C6 0°; C5-C6-C7-O8 -177°; C6-C7-C9-C10 165°; C7-C9-C10-C11 -75°	0.42

**CC(C)C(=O)C(=O)C1CC1**

conformer	shape	ΔE (kcal/mol)
1	C1-C2-C4-O5 -106°; C2-C4-C6-O7 11°; C4-C6-C8-C9 148°	0.00
2	C1-C2-C4-O5 113°; C2-C4-C6-O7 5°; C4-C6-C8-C9 -148°	1.82

**CP(C)CC(=O)CN(O)c1nn[nH]n1**

conformer	shape	ΔE (kcal/mol)
1	C1-P2-C4-C5 -165°; P2-C4-C5-O6 110°; C4-C5-C7-N8 174°; C5-C7-N8-O9 65°; C7-N8-O9-H25 -70°; hydrogen bond O9-H···O6 2.12 Å	0.00
2	C1-P2-C4-C5 167°; P2-C4-C5-O6 -105°; C4-C5-C7-N8 -173°; C5-C7-N8-O9 -65°; C7-N8-O9-H25 71°; hydrogen bond O9-H···O6 2.13 Å	1.50
3	C1-P2-C4-C5 -78°; P2-C4-C5-O6 24°; C4-C5-C7-N8 -171°; C5-C7-N8-O9 -66°; C7-N8-O9-H25 70°; hydrogen bond O9-H···O6 2.13 Å	3.40
4	C1-P2-C4-C5 179°; P2-C4-C5-O6 -98°; C4-C5-C7-N8 28°; C5-C7-N8-O9 -163°; C7-N8-O9-H25 130°	3.89
5	C1-P2-C4-C5 -88°; P2-C4-C5-O6 -98°; C4-C5-C7-N8 35°; C5-C7-N8-O9 73°; C7-N8-O9-H25 -152°	4.66

**COC(=O)CC(=O)/C=C/[C@H]1CO1**

conformer	shape	ΔE (kcal/mol)
1	C1-O2-C3-O4 -1°; O2-C3-C5-C6 -69°; C3-C5-C6-O7 114°; C5-C6-C8-C9 -3°; C8-C9-C10-C11 -69°	0.00
2	C1-O2-C3-O4 0°; O2-C3-C5-C6 171°; C3-C5-C6-O7 -104°; C5-C6-C8-C9 -3°; C8-C9-C10-C11 147°	0.21
3	C1-O2-C3-O4 0°; O2-C3-C5-C6 173°; C3-C5-C6-O7 -117°; C5-C6-C8-C9 179°; C8-C9-C10-C11 -65°	0.31
4	C1-O2-C3-O4 1°; O2-C3-C5-C6 -175°; C3-C5-C6-O7 -119°; C5-C6-C8-C9 179°; C8-C9-C10-C11 -65°	0.31
5	C1-O2-C3-O4 0°; O2-C3-C5-C6 -169°; C3-C5-C6-O7 103°; C5-C6-C8-C9 2°; C8-C9-C10-C11 -66°	0.93